## Reaction energies, calculated (gas phase, 298.15 K, ±3 kJ/mol)

reaction: type | heat of reaction (kJ/mol) | ΔG (kJ/mol)
C=C(C)c1cccc(Cc2ccccc2)c1 + O ⇌ CC(CO)c1cccc(Cc2ccccc2)c1: addition of water to the C=C bond | -27.0 | 20.4
C=C(C)c1cccc(Cc2ccccc2)c1 + ClCl ⇌ C=C(C)c1cccc(Cc2ccccc2)c1Cl + Cl: chlorination of the aromatic ring | -117.8 | -116.2
C=C(C)c1cccc(NC(C)=O)c1 + ClCl ⇌ C=C(C)c1cc(NC(C)=O)ccc1Cl + Cl: chlorination of the aromatic ring | -115.4 | -114.1
C=C(C)c1cccc(NC(C)=O)c1 + Cl ⇌ CC(=O)Nc1cccc(C(C)(C)Cl)c1: addition of hydrogen chloride to the C=C bond | -59.3 | -11.8
C=CCc1cccc(C(=O)O)c1 + Br ⇌ O=C(O)c1cccc(CCCBr)c1: addition of hydrogen bromide to the C=C bond | -76.1 | -27.8
C=CCc1cccc(C(=O)O)c1 ⇌ C=CCc1ccccc1 + O=C=O: loss of carbon dioxide | -16.1 | -60.7
C=CCc1cccc(C(C)C)c1 + O ⇌ CC(O)Cc1cccc(C(C)C)c1: addition of water to the C=C bond | -59.2 | -11.8
C=CCc1cccc(C(C)C)c1 + Br ⇌ CC(Br)Cc1cccc(C(C)C)c1: addition of hydrogen bromide to the C=C bond | -84.6 | -38.7
C=CCc1cccc(C(F)(F)F)c1 + Cl ⇌ FC(F)(F)c1cccc(CCCCl)c1: addition of hydrogen chloride to the C=C bond | -66.7 | -20.0
C=CCc1cccc(C(F)(F)F)c1 + O ⇌ OCCCc1cccc(C(F)(F)F)c1: addition of water to the C=C bond | -39.7 | 7.8
C=CCc1cccc(P(C)C)c1 + Br ⇌ CC(Br)Cc1cccc(P(C)C)c1: addition of hydrogen bromide to the C=C bond | -83.5 | -37.3
C=CCc1cccc(P(C)C)c1 + Cl ⇌ CC(Cl)Cc1cccc(P(C)C)c1: addition of hydrogen chloride to the C=C bond | -75.8 | -30.2
C=Cc1cccc(-c2ccc(Cl)cc2)c1 + O ⇌ CC(O)c1cccc(-c2ccc(Cl)cc2)c1: addition of water to the C=C bond | -41.6 | 6.0
C=Cc1cccc(-c2ccc(Cl)cc2)c1 + Br ⇌ CC(Br)c1cccc(-c2ccc(Cl)cc2)c1: addition of hydrogen bromide to the C=C bond | -69.4 | -22.3
C=Cc1cccc(-c2ccc(F)cc2)c1 + O[N+](=O)[O-] ⇌ C=Cc1cc(-c2ccc(F)cc2)cc([N+](=O)[O-])c1 + O: nitration of the aromatic ring with nitric acid | -127.2 | -120.9
C=Cc1cccc(-c2ccc(F)cc2)c1 + C=CC=C ⇌ Fc1ccc(-c2cccc(C3CC=CCC3)c2)cc1: Diels-Alder reaction with 1,3-butadiene | -157.5 | -93.9
C=Cc1cccc(-c2ccc(N)cc2)c1 + Br ⇌ CC(Br)c1cccc(-c2ccc(N)cc2)c1: addition of hydrogen bromide to the C=C bond | -69.0 | -22.0
C=Cc1cccc(-c2ccc(N)cc2)c1 + C=CC=C ⇌ Nc1ccc(-c2cccc(C3CC=CCC3)c2)cc1: Diels-Alder reaction with 1,3-butadiene | -157.2 | -93.6
C=Cc1cccc(-c2ccccc2)c1 + Cl ⇌ CC(Cl)c1cccc(-c2ccccc2)c1: addition of hydrogen chloride to the C=C bond | -60.1 | -14.2
C=Cc1cccc(-c2ccccc2)c1 + ClCl ⇌ C=Cc1ccc(Cl)c(-c2ccccc2)c1 + Cl: chlorination of the aromatic ring | -116.0 | -113.8
C=Cc1cccc(-c2ccco2)c1 + O[N+](=O)[O-] ⇌ C=Cc1cccc(-c2ccc([N+](=O)[O-])o2)c1 + O: nitration of the aromatic ring with nitric acid | -109.5 | -103.3
C=Cc1cccc(-c2ccco2)c1 + O[N+](=O)[O-] ⇌ C=Cc1cc(-c2ccco2)cc([N+](=O)[O-])c1 + O: nitration of the aromatic ring with nitric acid | -127.8 | -121.8
C=Cc1cccc(Br)c1 + ClCl ⇌ C=Cc1ccc(Cl)c(Br)c1 + Cl: chlorination of the aromatic ring | -113.9 | -111.3
C=Cc1cccc(Br)c1 + O ⇌ OCCc1cccc(Br)c1: addition of water to the C=C bond | -31.7 | 16.0